Reaction enthalpies from bond strengths (calculated, isolated molecules, 298.15 K, bond dissociation enthalpies in kJ/mol, ±2 kJ/mol)

C=Cc1nc(OC)cs1 + chloromethane, CCl -> methane, C + C=Cc1nc(OCCl)cs1
Broken: H-C in C=Cc1nc(OC)cs1 411, C-Cl in chloromethane, CCl 350
Formed: H-C in methane, C 438, C-Cl in C=Cc1nc(OCCl)cs1 347
ΔH = 761 - 785 = -24 kJ/mol